Conformers, computed (gas phase, atoms numbered as in the SMILES, hydrogens last, ±0.1 kcal/mol)

CC[C@@]1(/C=N/O)CNCSC1:

| conformer | shape | energy above the lowest (kcal/mol) |
| --- | --- | --- |
| 1 | C1-C2-C3-C4 -67°; C2-C3-C4-N5 124°; C4-N5-O6-H18 180°; C2 on C3 axial; C4 on C3 equatorial | 0.00 |
| 2 | C1-C2-C3-C4 64°; C2-C3-C4-N5 116°; C4-N5-O6-H18 -180°; C2 on C3 axial; C4 on C3 equatorial | 0.59 |
| 3 | C1-C2-C3-C4 -64°; C2-C3-C4-N5 -27°; C4-N5-O6-H18 -179°; C2 on C3 equatorial; C4 on C3 axial | 2.75 |
| 4 | C1-C2-C3-C4 -179°; C2-C3-C4-N5 -6°; C4-N5-O6-H18 180°; C2 on C3 equatorial; C4 on C3 axial | 4.14 |
| 5 | C1-C2-C3-C4 -67°; C2-C3-C4-N5 108°; C4-N5-O6-H18 -179° | 4.23 |

C=CCC(OC)(OC)OC(C)=O:

| conformer | shape | energy above the lowest (kcal/mol) |
| --- | --- | --- |
| 1 | C1-C2-C3-C4 120°; C2-C3-C4-O5 70°; C3-C4-O5-C6 -178°; C3-C4-O7-C8 -54°; C3-C4-O9-C10 -57° | 0.00 |
| 2 | C1-C2-C3-C4 131°; C2-C3-C4-O5 -51°; C3-C4-O5-C6 -57°; C3-C4-O7-C8 -174°; C3-C4-O9-C10 -60° | 1.19 |
| 3 | C1-C2-C3-C4 122°; C2-C3-C4-O5 -180°; C3-C4-O5-C6 70°; C3-C4-O7-C8 177°; C3-C4-O9-C10 -38° | 1.81 |
| 4 | C1-C2-C3-C4 -123°; C2-C3-C4-O5 -52°; C3-C4-O5-C6 -58°; C3-C4-O7-C8 -175°; C3-C4-O9-C10 -61° | 2.08 |
| 5 | C1-C2-C3-C4 -15°; C2-C3-C4-O5 -164°; C3-C4-O5-C6 -55°; C3-C4-O7-C8 -180°; C3-C4-O9-C10 -54° | 2.44 |

C[C@@H](N(C)P(C)C)[C@@]1(Cl)C[C@@](N(O)/C=N\O)([N+](=O)[O-])CC[C@H]1F:

| conformer | shape | energy above the lowest (kcal/mol) |
| --- | --- | --- |
| 1 | C1-C2-N3-C4 -126°; C2-N3-P5-C6 -121°; C1-C2-C8-Cl9 -65°; C10-C11-N12-O13 50°; C11-N12-O13-H39 -156°; hydrogen bond O13-H···O16 1.94 Å | 0.00 |
| 2 | C1-C2-N3-C4 -138°; C2-N3-P5-C6 127°; C1-C2-C8-Cl9 -62°; C10-C11-N12-O13 -124°; C11-N12-O13-H39 102°; C2 on C8 equatorial; Cl9 on C8 axial; N12 on C11 axial; N17 on C11 equatorial; F23 on C22 axial | 1.01 |
| 3 | C1-C2-N3-C4 -130°; C2-N3-P5-C6 -121°; C1-C2-C8-Cl9 69°; C10-C11-N12-O13 45°; C11-N12-O13-H39 86°; C2 on C8 equatorial; Cl9 on C8 axial; N12 on C11 axial; N17 on C11 equatorial; F23 on C22 axial; hydrogen bond O13-H···O16 1.85 Å | 1.50 |
| 4 | C1-C2-N3-C4 44°; C2-N3-P5-C6 -140°; C1-C2-C8-Cl9 -53°; C10-C11-N12-O13 -162°; C11-N12-O13-H39 -72°; hydrogen bond O13-H···O19 2.09 Å | 2.26 |
| 5 | C1-C2-N3-C4 28°; C2-N3-P5-C6 116°; C1-C2-C8-Cl9 73°; C10-C11-N12-O13 178°; C11-N12-O13-H39 157°; hydrogen bond O13-H···O16 1.87 Å | 2.39 |

C[C@@H](N(C)P(C)C)[C@]1(Cl)C[C@@](N(O)/C=N/O)([N+](=O)[O-])CC[C@@H]1F:

| conformer | shape | energy above the lowest (kcal/mol) |
| --- | --- | --- |
| 1 | C1-C2-N3-C4 -140°; C2-N3-P5-C6 -140°; C1-C2-C8-Cl9 -57°; C10-C11-N12-O13 -164°; C11-N12-O13-H39 -66°; hydrogen bond O13-H···O19 2.05 Å | 0.00 |
| 2 | C1-C2-N3-C4 39°; C2-N3-P5-C6 -171°; C1-C2-C8-Cl9 -54°; C10-C11-N12-O13 170°; C11-N12-O13-H39 122°; C2 on C8 equatorial; Cl9 on C8 axial; N12 on C11 equatorial; N17 on C11 axial; F23 on C22 axial | 0.73 |
| 3 | C1-C2-N3-C4 -124°; C2-N3-P5-C6 133°; C1-C2-C8-Cl9 -63°; C10-C11-N12-O13 37°; C11-N12-O13-H39 -109°; C2 on C8 equatorial; Cl9 on C8 axial; N12 on C11 equatorial; N17 on C11 axial; F23 on C22 axial | 1.04 |
| 4 | C1-C2-N3-C4 37°; C2-N3-P5-C6 -138°; C1-C2-C8-Cl9 165°; C10-C11-N12-O13 38°; C11-N12-O13-H39 64°; hydrogen bond O13-H···O19 2.01 Å | 3.99 |
| 5 | C1-C2-N3-C4 -121°; C2-N3-P5-C6 154°; C1-C2-C8-Cl9 48°; C10-C11-N12-O13 -165°; C11-N12-O13-H39 -65°; hydrogen bond O13-H···O19 2.05 Å | 5.60 |

COCC[C@@](N)(O)CC(=O)O:

| conformer | shape | energy above the lowest (kcal/mol) |
| --- | --- | --- |
| 1 | C1-O2-C3-C4 -178°; O2-C3-C4-C5 55°; C3-C4-C5-N6 169°; C4-C5-N6-H19 49°; C4-C5-O7-H21 46°; hydrogen bond O7-H···O2 1.92 Å; hydrogen bond O11-H···N6 1.83 Å | 0.00 |
| 2 | C1-O2-C3-C4 -177°; O2-C3-C4-C5 -52°; C3-C4-C5-N6 -52°; C4-C5-N6-H19 171°; C4-C5-O7-H21 -45°; hydrogen bond O7-H···O2 1.95 Å; hydrogen bond O11-H···N6 1.80 Å | 1.50 |
| 3 | C1-O2-C3-C4 175°; O2-C3-C4-C5 -73°; C3-C4-C5-N6 176°; C4-C5-N6-H19 170°; C4-C5-O7-H21 85°; hydrogen bond O7-H···O10 1.89 Å | 1.51 |
| 4 | C1-O2-C3-C4 -177°; O2-C3-C4-C5 78°; C3-C4-C5-N6 69°; C4-C5-N6-H19 177°; C4-C5-O7-H21 68°; hydrogen bond O7-H···O10 2.05 Å | 1.80 |
| 5 | C1-O2-C3-C4 180°; O2-C3-C4-C5 -73°; C3-C4-C5-N6 -172°; C4-C5-N6-H19 59°; C4-C5-O7-H21 180°; hydrogen bond O7-H···O10 2.08 Å | 1.91 |

C[C@@](CO)(CCl)c1n[nH]nc1C(=O)O:

| conformer | shape | energy above the lowest (kcal/mol) |
| --- | --- | --- |
| 1 | C1-C2-C3-O4 -57°; C2-C3-O4-H20 -74°; C1-C2-C5-Cl6 175°; C1-C2-C7-N8 117°; N10-C11-C12-O13 -179°; hydrogen bond O4-H···N8 2.18 Å; hydrogen bond O14-H···N10 2.10 Å | 0.00 |
| 2 | C1-C2-C3-O4 -57°; C2-C3-O4-H20 -74°; C1-C2-C5-Cl6 175°; C1-C2-C7-N8 118°; N10-C11-C12-O13 180°; hydrogen bond O4-H···N8 2.16 Å | 0.29 |
| 3 | C1-C2-C3-O4 60°; C2-C3-O4-H20 170°; C1-C2-C5-Cl6 175°; C1-C2-C7-N8 118°; N10-C11-C12-O13 -179°; hydrogen bond O14-H···N10 2.09 Å | 1.18 |
| 4 | C1-C2-C3-O4 -59°; C2-C3-O4-H20 -103°; C1-C2-C5-Cl6 176°; C1-C2-C7-N8 -49°; N10-C11-C12-O13 168°; hydrogen bond O4-H···O13 1.90 Å; hydrogen bond O14-H···N10 2.04 Å | 1.62 |
| 5 | C1-C2-C3-O4 60°; C2-C3-O4-H20 171°; C1-C2-C5-Cl6 175°; C1-C2-C7-N8 116°; N10-C11-C12-O13 -177° | 1.67 |